Interaction energies (computed, gas phase, molecules kept rigid in the shapes that they have in contact, zero with the same shapes far apart, ±0.1 kcal/mol)

CC(=S)N(C)C and N (ammonia), S···H

distance (Å): interaction energy (kcal/mol)
2.40: -3.7
2.60: -5.4
2.80: -5.8
3.00: -5.6
3.20: -5.1
3.50: -4.2
3.80: -3.3
4.30: -2.3
4.80: -1.5
5.80: -0.8
6.80: -0.4
8.80: -0.2

CC[C@@H](N)C#N and NC=O (formamide), N···H

1.71: -5.2
1.91: -9.6
2.11: -10.5
2.31: -10.0
2.51: -8.9
2.81: -7.0
3.11: -5.4
3.61: -3.5
4.11: -2.3
5.11: -1.1
6.11: -0.6
8.11: -0.3

N/N=C/CCO and FC(F)F (fluoroform), N···C

2.73: -2.0
2.93: -4.5
3.13: -5.0
3.33: -4.7
3.53: -4.1
3.83: -3.2
4.13: -2.4
4.63: -1.5
5.13: -1.0
6.13: -0.5
7.13: -0.2
9.13: -0.1

C=C/C=N/CO and N (ammonia), H···N

1.54: -3.1
1.74: -7.7
1.94: -8.8
2.14: -8.2
2.34: -7.1
2.64: -5.2
2.94: -3.6
3.44: -1.9
3.94: -1.0
4.94: -0.3
5.94: -0.1
7.94: 0.0

OCCC(Cl)Cl and c1ccncc1 (pyridine), H···N

1.47: -3.9
1.67: -9.2
1.87: -10.3
2.07: -9.7
2.27: -8.5
2.57: -6.5
2.87: -4.8
3.37: -3.0
3.87: -1.9
4.87: -0.9
5.87: -0.4
7.87: -0.2

[Cl-] (chloride) and Clc1ccccc1 (chlorobenzene), Cl···C

3.03: -9.1
3.23: -11.7
3.43: -12.3
3.63: -11.9
3.83: -11.1
4.13: -9.6
4.43: -8.1
4.93: -6.2
5.43: -4.8
6.43: -3.0
7.43: -2.0
9.43: -1.1